# Bond dissociation enthalpies of CC(C)CC=C=CCc1ccccc1 (computed, isolated molecules, 298.15 K, from a machine-learned potential, ±2 kJ/mol)

bond,radicals formed,bond dissociation enthalpy (kJ/mol)
C-H,CC(C)CC=C=CCc1cc[c]cc1 + hydrogen atom ([H]),472.1
C-H,CC(C)CC=C=CCc1[c]cccc1 + hydrogen atom ([H]),470.9
C-H,CC(C)CC=C=CCc1c[c]ccc1 + hydrogen atom ([H]),470.4
C-H,[CH2]C(C)CC=C=CCc1ccccc1 + hydrogen atom ([H]),425.4
C-H,C[C](C)CC=C=CCc1ccccc1 + hydrogen atom ([H]),407.5
C-C,[CH2]C=C=CCC(C)C + phenyl radical ([c]1ccccc1),377.6
C-C,methyl radical ([CH3]) + C[CH]CC=C=CCc1ccccc1,371.6
C-H,CC(C)CC=C=[C]Cc1ccccc1 + hydrogen atom ([H]),368.8
C-H,CC(C)[CH]C=C=CCc1ccccc1 + hydrogen atom ([H]),366.9
C-H,CC(C)C[C]=C=CCc1ccccc1 + hydrogen atom ([H]),366.8
C-C,[CH2]C(C)C + [CH]=C=CCc1ccccc1,335.2
C-H,CC(C)CC=C=C[CH]c1ccccc1 + hydrogen atom ([H]),332.8
C-C,isopropyl radical (C[CH]C) + [CH2]C=C=CCc1ccccc1,317.4
C-C,[CH]=C=CCC(C)C + benzyl radical ([CH2]c1ccccc1),281.8